**Geometry, calculated (gas phase, Å, at the energy minimum)**

23
C8H10N2O3
C -1.421 -0.551 0.788
C -0.857 -1.970 0.762
H -2.316 -0.514 0.161
H -1.577 -2.632 1.245
H 1.749 1.997 -1.623
O 0.648 3.889 1.800
N -0.201 1.583 0.969
C -0.570 -2.503 -0.639
H 0.823 -2.416 -2.269
N 0.699 2.261 0.213
C 1.180 3.515 0.645
H 0.037 3.184 2.078
H 0.057 -2.008 1.361
H -0.332 -3.567 -0.566
H -1.721 -0.277 1.799
C -0.450 0.468 0.302
C 0.587 -1.849 -1.372
H -1.465 -2.423 -1.261
O 1.977 4.140 0.012
C 1.046 1.590 -0.921
H 1.478 -1.814 -0.738
O 0.308 -0.529 -1.852
C 0.321 0.429 -0.894

Structure: O=C(O)n1cc2c(n1)CCCCO2